Calculated bond lengths and angles (gas phase, atoms numbered as in the SMILES, hydrogens last)

**N=C(CCF)OCC1CCC1**

bond	length (Å)
N1=C2	1.269
C2-C3	1.503
C3-C4	1.515
C4-F5	1.387
C2-O6	1.344
O6-C7	1.435
C7-C8	1.500
C8-C9	1.544
C9-C10	1.545
C10-C11	1.545
C11-C8	1.545
N1-H12	1.014
C3-H13	1.090
C3-H14	1.088
C4-H15	1.087
C4-H16	1.090
C7-H17	1.091
C7-H18	1.091
C8-H19	1.091
C9-H20	1.091
C9-H21	1.087
C10-H22	1.089
C10-H23	1.087
C11-H24	1.091
C11-H25	1.087

angle	value (degrees)
N1-C2-C3	128.4
N1-C2-O6	121.3
C3-C2-O6	110.3
C2-C3-C4	111.1
C3-C4-F5	108.9
C2-O6-C7	116.1
O6-C7-C8	107.2
C7-C8-C9	118.6
C7-C8-C11	117.5
C9-C8-C11	88.2
C8-C9-C10	88.2
C9-C10-C11	88.2
C10-C11-C8	88.2

**N=C(CCN)OCS**

bond	length (Å)
N1=C2	1.266
C2-C3	1.506
C3-C4	1.521
C4-N5	1.464
C2-O6	1.355
O6-C7	1.421
C7-S8	1.801
N1-H9	1.018
C3-H10	1.094
C3-H11	1.089
C4-H12	1.091
C4-H13	1.094
N5-H14	1.011
N5-H15	1.012
C7-H16	1.085
C7-H17	1.085
S8-H18	1.337

angle	value (degrees)
N1-C2-C3	128.7
N1-C2-O6	121.5
C3-C2-O6	109.9
C2-C3-C4	114.4
C3-C4-N5	111.1
C2-O6-C7	115.5
O6-C7-S8	114.4

**N=C(CCN)OC[SiH3]**

bond	length (Å)
N1=C2	1.269
C2-C3	1.501
C3-C4	1.526
C4-N5	1.460
C2-O6	1.351
O6-C7	1.437
C7-Si8	1.879
N1-H9	1.015
C3-H10	1.089
C3-H11	1.089
C4-H12	1.095
C4-H13	1.089
N5-H14	1.010
N5-H15	1.012
C7-H16	1.092
C7-H17	1.091
Si8-H18	1.476
Si8-H19	1.474
Si8-H20	1.474

angle	value (degrees)
N1-C2-C3	128.2
N1-C2-O6	121.0
C3-C2-O6	110.7
C2-C3-C4	110.7
C3-C4-N5	109.9
C2-O6-C7	115.9
O6-C7-Si8	107.0

**N=C(CCN)OCc1cccs1**

bond	length (Å)
N1=C2	1.270
C2-C3	1.501
C3-C4	1.537
C4-N5	1.454
C2-O6	1.349
O6-C7	1.439
C7-C8	1.491
C8:C9	1.369
C9:C10	1.421
C10:C11	1.367
C11:S12	1.710
S12:C8	1.721
N1-H13	1.015
C3-H14	1.091
C3-H15	1.089
C4-H16	1.090
C4-H17	1.091
N5-H18	1.013
N5-H19	1.012
C7-H20	1.087
C7-H21	1.087
C9-H22	1.079
C10-H23	1.079
C11-H24	1.077

angle	value (degrees)
N1-C2-C3	127.6
N1-C2-O6	121.5
C3-C2-O6	110.9
C2-C3-C4	110.3
C3-C4-N5	116.0
C2-O6-C7	116.3
O6-C7-C8	110.8
C7-C8-C9	128.0
C7-C8-S12	120.9
C9-C8-S12	110.9
C8-C9-C10	112.8
C9-C10-C11	112.4
C10-C11-S12	111.6
C11-S12-C8	92.2

**N=C(CCO)OCCO**

bond	length (Å)
N1=C2	1.270
C2-C3	1.506
C3-C4	1.517
C4-O5	1.421
C2-O6	1.341
O6-C7	1.441
C7-C8	1.522
C8-O9	1.406
N1-H10	1.015
C3-H11	1.093
C3-H12	1.091
C4-H13	1.092
C4-H14	1.089
O5-H15	0.959
C7-H16	1.090
C7-H17	1.087
C8-H18	1.090
C8-H19	1.096
O9-H20	0.971

angle	value (degrees)
N1-C2-C3	127.8
N1-C2-O6	122.3
C3-C2-O6	110.0
C2-C3-C4	114.5
C3-C4-O5	113.3
C2-O6-C7	118.0
O6-C7-C8	114.6
C7-C8-O9	114.1